# Reaction energies (calculated, gas phase, 298.15 K, from a machine-learned potential, ±0.7 kcal/mol)

reaction	type	heat of reaction (kcal/mol)
CN(C)C(=O)CCCO + chlorine, ClCl ⇌ CN(C)C(=O)C(Cl)CCO + hydrogen chloride, Cl	chlorination of a saturated carbon	-27.0
CN(C)C(=O)CCCO + water, O ⇌ dimethylamine, CNC + O=C(O)CCCO	hydrolysis of the C(=O)-N bond	6.7
COCNC(=O)OCNC(C)=O + methane, C ⇌ ethane, CC + COCNC(=O)OCNC=O	exchange of groups with methane	9.2
COCNC(=O)OCNC(C)=O + water, O ⇌ CC(=O)NCOC(=O)O + COCN	hydrolysis of the C(=O)-N bond	10.5
COc1ccc(C(C)Cl)cc1 + chlorine, ClCl ⇌ COc1ccc(C(Cl)CCl)cc1 + hydrogen chloride, Cl	chlorination of a saturated carbon	-27.5
COc1ccc(C(C)Cl)cc1 + chlorine, ClCl ⇌ COc1ccc(C(C)Cl)cc1Cl + hydrogen chloride, Cl	chlorination of the aromatic ring	-27.4
FC(F)(F)OCCC[SiH3] + chlorine, ClCl ⇌ FC(F)(F)OCC(Cl)C[SiH3] + hydrogen chloride, Cl	chlorination of a saturated carbon	-29.4
FC(F)(F)OCCC[SiH3] + methane, C ⇌ CCC[SiH3] + COC(F)(F)F	exchange of groups with methane	5.7
C#CC1CC(Cc2ccccc2)CO1 + chlorine, ClCl ⇌ C#CC1OCC(Cc2ccccc2)C1Cl + hydrogen chloride, Cl	chlorination of a saturated carbon	-30.2
C#CC1CC(Cc2ccccc2)CO1 + methane, C ⇌ C#CC1CC(C)CO1 + toluene, Cc1ccccc1	exchange of groups with methane	3.1
CC(C)c1cccc(C(=O)NCC2CC2)c1 + hydrogen, [H][H] ⇌ CCCCNC(=O)c1cccc(C(C)C)c1	opening of the three-membered ring with hydrogen	-36.2
CC(C)c1cccc(C(=O)NCC2CC2)c1 + chlorine, ClCl ⇌ CC(C)c1cc(Cl)cc(C(=O)NCC2CC2)c1 + hydrogen chloride, Cl	chlorination of the aromatic ring	-29.6